Conformers of CC(=O)O/C=C/[C@@H]1C[C@H]1C(F)F (calculated, gas phase, atoms numbered as in the SMILES, hydrogens last, machine-learned potential, ±0.1 kcal/mol):

conformer: shape | ΔE (kcal/mol)
1: C1-C2-O4-C5 179°; C2-O4-C5-C6 177°; C5-C6-C7-C8 -148°; C8-C9-C10-F11 33° | 0.00
2: C1-C2-O4-C5 -178°; C2-O4-C5-C6 -177°; C5-C6-C7-C8 -144°; C8-C9-C10-F11 35° | 0.17
3: C1-C2-O4-C5 -179°; C2-O4-C5-C6 -178°; C5-C6-C7-C8 -26°; C8-C9-C10-F11 -86° | 0.54
4: C1-C2-O4-C5 -179°; C2-O4-C5-C6 177°; C5-C6-C7-C8 99°; C8-C9-C10-F11 153° | 0.70
5: C1-C2-O4-C5 178°; C2-O4-C5-C6 175°; C5-C6-C7-C8 98°; C8-C9-C10-F11 -86° | 0.90